Calculated positions (Å), relaxed molecules. Atoms in the order of the SMILES, hydrogens last

C#CCCC(=O)/C=C(/O)COC

24
C#CCCC(=O)/C=C(/O)COC
C 0.59 4.76 -3.12
C 0.32 3.97 -2.25
C -0.01 2.99 -1.22
C 0.55 1.61 -1.56
C 0.21 0.57 -0.52
O -0.43 0.88 0.48
C 0.68 -0.78 -0.78
C 0.42 -1.81 0.05
O 0.88 -3.03 -0.24
C -0.37 -1.71 1.33
O -0.45 -3.01 1.87
C -1.11 -3.03 3.12
H 0.83 5.47 -3.87
H -1.09 2.92 -1.10
H 0.39 3.32 -0.26
H 0.18 1.27 -2.53
H 1.64 1.65 -1.66
H 1.26 -0.97 -1.67
H 0.58 -3.62 0.46
H -1.36 -1.30 1.13
H 0.12 -1.02 2.02
H -2.13 -2.66 3.01
H -0.58 -2.41 3.85
H -1.13 -4.06 3.46

C=C[C@H]1C[C@H]1/C=C\CN

22
C=C[C@H]1C[C@H]1/C=C\CN
C 1.29 0.75 2.10
C 0.24 0.09 1.61
C 0.33 -1.21 0.94
C -0.84 -2.17 1.02
C -0.53 -1.50 -0.28
C -1.45 -0.47 -0.83
C -1.07 0.61 -1.51
C 0.35 0.98 -1.83
N 0.64 2.32 -1.31
H 1.17 1.71 2.59
H 2.29 0.35 2.03
H -0.75 0.53 1.69
H 1.31 -1.66 0.93
H -1.71 -1.81 1.55
H -0.63 -3.22 1.13
H -0.05 -2.13 -1.02
H -2.51 -0.62 -0.66
H -1.81 1.31 -1.87
H 1.03 0.21 -1.44
H 0.48 1.00 -2.91
H 0.68 2.28 -0.30
H 1.55 2.62 -1.63

O=C(O)[C@@H]1[C@H]2C=CC=C[C@H]21

18
O=C(O)[C@@H]1[C@H]2C=CC=C[C@H]21
O -1.76 0.17 2.47
C -1.11 0.97 1.84
O -1.04 2.27 2.17
C -0.32 0.66 0.64
C -0.88 -0.43 -0.25
C -0.64 -0.34 -1.70
C 0.61 -0.36 -2.21
C 1.76 -0.63 -1.37
C 1.62 -0.87 -0.05
C 0.33 -0.71 0.63
H -1.58 2.38 2.96
H 0.22 1.47 0.17
H -1.83 -0.82 0.08
H -1.50 -0.27 -2.35
H 0.76 -0.26 -3.27
H 2.73 -0.73 -1.83
H 2.47 -1.21 0.54
H 0.15 -1.29 1.53

CS(=O)(=O)[C@H]1CC[C@H](CC#N)C1=O

24
CS(=O)(=O)[C@H]1CC[C@H](CC#N)C1=O
C 2.69 -1.64 -1.00
S 2.38 -0.07 -0.26
O 2.17 0.89 -1.31
O 3.36 0.17 0.74
C 0.80 -0.27 0.56
C 0.45 1.01 1.33
C -1.06 1.19 1.11
C -1.27 0.73 -0.33
C -2.69 0.39 -0.77
C -3.31 -0.57 0.14
N -3.77 -1.31 0.90
C -0.32 -0.45 -0.46
O -0.46 -1.39 -1.20
H 3.61 -1.52 -1.56
H 1.86 -1.90 -1.64
H 2.83 -2.37 -0.21
H 0.87 -1.16 1.19
H 0.72 0.93 2.38
H 0.99 1.85 0.90
H -1.38 2.21 1.28
H -1.62 0.54 1.78
H -0.87 1.49 -1.01
H -3.31 1.29 -0.80
H -2.67 -0.05 -1.77

O=C(O)[C@H](COC(F)(F)F)c1ccco1

22
O=C(O)[C@H](COC(F)(F)F)c1ccco1
O -0.17 3.03 -0.28
C 0.25 2.23 0.51
O 0.45 2.51 1.81
C 0.63 0.80 0.19
C 0.47 0.58 -1.31
O 1.03 -0.72 -1.58
C 0.81 -1.18 -2.81
F -0.49 -1.34 -3.08
F 1.30 -0.36 -3.75
F 1.41 -2.35 -2.93
C -0.18 -0.16 0.99
C 0.14 -1.15 1.86
C -1.10 -1.73 2.28
C -2.07 -1.04 1.63
O -1.53 -0.08 0.83
H 0.19 3.43 1.93
H 1.67 0.66 0.47
H 1.02 1.33 -1.87
H -0.57 0.61 -1.60
H 1.13 -1.44 2.15
H -1.25 -2.54 2.96
H -3.15 -1.11 1.61

CC(C)(C)[C@H]1C[C@H]1CO

25
CC(C)(C)[C@H]1C[C@H]1CO
C 1.13 1.28 -1.10
C -0.05 0.98 -0.18
C -0.47 2.27 0.53
C -1.22 0.48 -1.02
C 0.43 0.02 0.91
C -0.48 -0.80 1.79
C 0.51 -1.49 0.87
C -0.01 -2.36 -0.24
O 0.74 -2.26 -1.45
H 1.44 0.37 -1.63
H 1.98 1.66 -0.54
H 0.86 2.03 -1.84
H -0.76 3.03 -0.20
H -1.33 2.09 1.19
H 0.34 2.67 1.14
H -1.56 1.29 -1.66
H -2.06 0.17 -0.40
H -0.92 -0.35 -1.66
H 1.27 0.45 1.44
H -1.51 -0.87 1.50
H -0.30 -0.81 2.85
H 1.39 -1.89 1.36
H -0.03 -3.40 0.10
H -1.03 -2.09 -0.50
H 1.66 -2.46 -1.24

O=CCOCOCCF

18
O=CCOCOCCF
O -1.78 3.16 0.93
C -1.64 2.02 0.57
C -0.63 1.61 -0.48
O -1.02 0.34 -0.98
C 0.02 -0.31 -1.67
O 1.07 -0.67 -0.82
C 0.72 -1.66 0.13
C 1.18 -1.23 1.50
F 0.41 -0.16 1.93
H -2.22 1.19 1.01
H -0.61 2.36 -1.27
H 0.35 1.56 0.00
H 0.46 0.34 -2.42
H -0.45 -1.18 -2.13
H 1.22 -2.60 -0.12
H -0.36 -1.82 0.15
H 1.06 -2.04 2.21
H 2.22 -0.91 1.47

Nc1ccc([C@@H]2C=C[C@H](C(F)F)C=C2)cc1

29
Nc1ccc([C@@H]2C=C[C@H](C(F)F)C=C2)cc1
N 3.19 3.57 0.92
C 2.26 2.53 0.95
C 1.96 1.88 2.15
C 1.08 0.80 2.16
C 0.48 0.35 1.00
C -0.48 -0.83 1.01
C 0.06 -1.98 0.22
C -0.59 -2.57 -0.78
C -1.95 -2.16 -1.25
C -1.92 -1.82 -2.72
F -3.17 -1.52 -3.16
F -1.50 -2.89 -3.44
C -2.50 -1.00 -0.46
C -1.85 -0.42 0.54
C 0.78 1.01 -0.19
C 1.66 2.08 -0.22
H 3.29 4.07 1.79
H 3.08 4.20 0.15
H 2.43 2.21 3.07
H 0.86 0.31 3.10
H -0.57 -1.14 2.06
H 1.05 -2.33 0.50
H -0.12 -3.39 -1.31
H -2.64 -3.01 -1.17
H -1.27 -0.97 -2.96
H -3.49 -0.65 -0.74
H -2.31 0.41 1.06
H 0.31 0.68 -1.12
H 1.88 2.57 -1.16